## Computed bond strengths (gas phase, 298.15 K, machine-learned potential, ±2 kJ/mol)

### CC(=O)OCC=NCC(C)(C)C

| bond | radicals formed | bond dissociation enthalpy (kJ/mol) |
| --- | --- | --- |
| C-O | CC([O])=O + [CH2]C=NCC(C)(C)C | 317.7 |
| C-C | [CH2]N=CCOC(C)=O + C[C](C)C (tert-butyl radical) | 318.4 |
| C-N | CC(=O)OCC=[N] + [CH2]C(C)(C)C | 324.0 |
| C-H | CC(=O)OCC=N[CH]C(C)(C)C + [H] (hydrogen atom) | 362.0 |
| C-C | C[C](C)CN=CCOC(C)=O + [CH3] (methyl radical) | 366.5 |
| C-C | [CH2]OC(C)=O + [CH]=NCC(C)(C)C | 368.3 |
| C-H | CC(=O)O[CH]C=NCC(C)(C)C + [H] (hydrogen atom) | 370.4 |
| C-C | [CH3] (methyl radical) + CC(C)(C)CN=CCO[C]=O | 396.5 |
| C-H | CC(=O)OC[C]=NCC(C)(C)C + [H] (hydrogen atom) | 406.1 |
| C-H | [CH2]C(=O)OCC=NCC(C)(C)C + [H] (hydrogen atom) | 412.2 |
| C-O | C[C]=O (acetyl radical) + CC(C)(C)CN=CC[O] | 416.7 |
| C-H | [CH2]C(C)(C)CN=CCOC(C)=O + [H] (hydrogen atom) | 429.4 |

### CC(=O)OCC=NCC(C)C

| bond | radicals formed | bond dissociation enthalpy (kJ/mol) |
| --- | --- | --- |
| C-O | CC([O])=O + [CH2]C=NCC(C)C | 317.7 |
| C-N | CC(=O)OCC=[N] + [CH2]C(C)C | 321.5 |
| C-C | [CH2]N=CCOC(C)=O + C[CH]C (isopropyl radical) | 321.8 |
| C-H | CC(=O)O[CH]C=NCC(C)C + [H] (hydrogen atom) | 360.1 |
| C-H | CC(=O)OCC=N[CH]C(C)C + [H] (hydrogen atom) | 365.3 |
| C-C | [CH2]OC(C)=O + [CH]=NCC(C)C | 368.2 |
| C-C | C[CH]CN=CCOC(C)=O + [CH3] (methyl radical) | 374.6 |
| C-C | [CH3] (methyl radical) + CC(C)CN=CCO[C]=O | 396.5 |
| C-H | CC(=O)OC[C]=NCC(C)C + [H] (hydrogen atom) | 403.1 |
| C-H | C[C](C)CN=CCOC(C)=O + [H] (hydrogen atom) | 405.5 |
| C-H | [CH2]C(=O)OCC=NCC(C)C + [H] (hydrogen atom) | 413.7 |
| C-O | C[C]=O (acetyl radical) + CC(C)CN=CC[O] | 417.8 |
| C-H | [CH2]C(C)CN=CCOC(C)=O + [H] (hydrogen atom) | 426.6 |

### CC(=O)OCC=NCC1CC1

| bond | radicals formed | bond dissociation enthalpy (kJ/mol) |
| --- | --- | --- |
| C-N | CC(=O)OCC=[N] + [CH2]C1CC1 | 307.2 |
| C-O | CC([O])=O + [CH2]C=NCC1CC1 | 319.0 |
| C-H | CC(=O)OCC=N[CH]C1CC1 + [H] (hydrogen atom) | 346.7 |
| C-H | CC(=O)O[CH]C=NCC1CC1 + [H] (hydrogen atom) | 361.4 |
| C-C | [CH2]N=CCOC(C)=O + [CH]1CC1 | 364.2 |
| C-C | [CH2]OC(C)=O + [CH]=NCC1CC1 | 368.3 |
| C-C | [CH3] (methyl radical) + O=[C]OCC=NCC1CC1 | 396.6 |
| C-H | CC(=O)OC[C]=NCC1CC1 + [H] (hydrogen atom) | 407.9 |
| C-H | [CH2]C(=O)OCC=NCC1CC1 + [H] (hydrogen atom) | 412.4 |
| C-O | C[C]=O (acetyl radical) + [O]CC=NCC1CC1 | 416.7 |
| C-H | CC(=O)OCC=NC[C]1CC1 + [H] (hydrogen atom) | 450.4 |
| C-H | CC(=O)OCC=NCC1[CH]C1 + [H] (hydrogen atom) | 455.6 |

### CC(=O)OCC=NCCN

| bond | radicals formed | bond dissociation enthalpy (kJ/mol) |
| --- | --- | --- |
| C-C | [CH2]N=CCOC(C)=O + [CH2]N | 300.9 |
| C-O | CC([O])=O + [CH2]C=NCCN | 318.2 |
| C-N | CC(=O)OCC=[N] + [CH2]CN | 324.5 |
| C-H | CC(=O)OCC=N[CH]CN + [H] (hydrogen atom) | 363.1 |
| C-N | [CH2]CN=CCOC(C)=O + [NH2] (amino radical) | 365.4 |
| C-C | [CH2]OC(C)=O + [CH]=NCCN | 370.4 |
| C-H | CC(=O)O[CH]C=NCCN + [H] (hydrogen atom) | 373.0 |
| C-H | CC(=O)OCC=NC[CH]N + [H] (hydrogen atom) | 389.3 |
| C-C | [CH3] (methyl radical) + NCCN=CCO[C]=O | 397.0 |
| C-H | CC(=O)OC[C]=NCCN + [H] (hydrogen atom) | 402.8 |
| C-H | [CH2]C(=O)OCC=NCCN + [H] (hydrogen atom) | 415.7 |
| C-O | C[C]=O (acetyl radical) + NCCN=CC[O] | 417.3 |
| N-H | CC(=O)OCC=NCC[NH] + [H] (hydrogen atom) | 417.8 |

### CC(=O)OCC=NCCO

| bond | radicals formed | bond dissociation enthalpy (kJ/mol) |
| --- | --- | --- |
| C-O | CC([O])=O + [CH2]C=NCCO | 326.4 |
| C-C | [CH2]N=CCOC(C)=O + [CH2]O | 329.8 |
| C-N | CC(=O)OCC=[N] + [CH2]CO | 335.3 |
| C-H | CC(=O)O[CH]C=NCCO + [H] (hydrogen atom) | 370.8 |
| C-H | CC(=O)OCC=N[CH]CO + [H] (hydrogen atom) | 379.2 |
| C-C | [CH2]OC(C)=O + [CH]=NCCO | 380.0 |
| C-C | [CH3] (methyl radical) + O=[C]OCC=NCCO | 403.2 |
| C-H | CC(=O)OCC=NC[CH]O + [H] (hydrogen atom) | 407.7 |
| C-H | CC(=O)OC[C]=NCCO + [H] (hydrogen atom) | 407.8 |
| C-O | [CH2]CN=CCOC(C)=O + [OH] (hydroxyl radical) | 412.2 |
| C-H | [CH2]C(=O)OCC=NCCO + [H] (hydrogen atom) | 422.0 |
| C-O | C[C]=O (acetyl radical) + [O]CC=NCCO | 426.8 |
| O-H | CC(=O)OCC=NCC[O] + [H] (hydrogen atom) | 455.9 |

### CC(=O)OCC=NCCc1ccccc1

| bond | radicals formed | bond dissociation enthalpy (kJ/mol) |
| --- | --- | --- |
| C-C | [CH2]N=CCOC(C)=O + [CH2]c1ccccc1 (benzyl radical) | 283.6 |
| C-O | CC([O])=O + [CH2]C=NCCc1ccccc1 | 322.3 |
| C-N | CC(=O)OCC=[N] + [CH2]Cc1ccccc1 | 328.3 |
| C-H | CC(=O)O[CH]C=NCCc1ccccc1 + [H] (hydrogen atom) | 363.7 |
| C-H | CC(=O)OCC=N[CH]Cc1ccccc1 + [H] (hydrogen atom) | 365.7 |
| C-C | [CH2]OC(C)=O + [CH]=NCCc1ccccc1 | 375.5 |
| C-H | CC(=O)OCC=NC[CH]c1ccccc1 + [H] (hydrogen atom) | 387.1 |
| C-C | [CH3] (methyl radical) + O=[C]OCC=NCCc1ccccc1 | 397.6 |
| C-H | CC(=O)OC[C]=NCCc1ccccc1 + [H] (hydrogen atom) | 409.8 |
| C-H | [CH2]C(=O)OCC=NCCc1ccccc1 + [H] (hydrogen atom) | 413.3 |
| C-O | C[C]=O (acetyl radical) + [O]CC=NCCc1ccccc1 | 421.0 |
| C-C | [CH2]CN=CCOC(C)=O + [c]1ccccc1 (phenyl radical) | 439.9 |
| C-H | CC(=O)OCC=NCCc1[c]cccc1 + [H] (hydrogen atom) | 469.9 |
| C-H | CC(=O)OCC=NCCc1c[c]ccc1 + [H] (hydrogen atom) | 470.4 |
| C-H | CC(=O)OCC=NCCc1cc[c]cc1 + [H] (hydrogen atom) | 471.2 |